Computed enthalpies of homolysis (isolated molecules, 298.15 K, machine-learned potential, ±0.6 kcal/mol)

CC(=O)Nc1cc2ccc(C(C)(C)C)cc2o1:

bond	radicals formed	enthalpy of homolysis (kcal/mol)
C-H	CC(=O)Nc1[c]c2ccc(C(C)(C)C)cc2o1 + hydrogen atom ([H])	121.6
C-N	CC([NH])=O + CC(C)(C)c1ccc2c[c]oc2c1	118.3
C-H	CC(=O)Nc1cc2ccc(C(C)(C)C)[c]c2o1 + hydrogen atom ([H])	113.6
C-H	CC(=O)Nc1cc2[c]cc(C(C)(C)C)cc2o1 + hydrogen atom ([H])	113.3
C-H	CC(=O)Nc1cc2c[c]c(C(C)(C)C)cc2o1 + hydrogen atom ([H])	111.8
C-H	[CH2]C(C)(C)c1ccc2cc(NC(C)=O)oc2c1 + hydrogen atom ([H])	102.0
C-C	CC(=O)Nc1cc2cc[c]cc2o1 + tert-butyl radical (C[C](C)C)	98.7
C-H	[CH2]C(=O)Nc1cc2ccc(C(C)(C)C)cc2o1 + hydrogen atom ([H])	97.5
C-C	methyl radical ([CH3]) + CC(C)(C)c1ccc2cc(N[C]=O)oc2c1	89.5
N-H	CC(=O)[N]c1cc2ccc(C(C)(C)C)cc2o1 + hydrogen atom ([H])	85.7
C-C	C[C](C)c1ccc2cc(NC(C)=O)oc2c1 + methyl radical ([CH3])	75.3
C-N	acetyl radical (C[C]=O) + CC(C)(C)c1ccc2cc([NH])oc2c1	71.4

O=[N+]([O-])c1ccc(C2CC=CCC2)cc1:

bond	radicals formed	enthalpy of homolysis (kcal/mol)
C-H	O=[N+]([O-])c1[c]cc(C2CC=CCC2)cc1 + hydrogen atom ([H])	115.2
C-H	O=[N+]([O-])c1c[c]c(C2CC=CCC2)cc1 + hydrogen atom ([H])	112.7
C-H	O=[N+]([O-])c1ccc(C2CC=[C]CC2)cc1 + hydrogen atom ([H])	109.8
C-H	O=[N+]([O-])c1ccc(C2C[C]=CCC2)cc1 + hydrogen atom ([H])	109.6
C-C	O=[N+]([O-])c1cc[c]cc1 + [CH]1CC=CCC1	103.2
C-H	O=[N+]([O-])c1ccc(C2[CH]CC=CC2)cc1 + hydrogen atom ([H])	98.8
C-H	O=[N+]([O-])c1ccc([C]2CC=CCC2)cc1 + hydrogen atom ([H])	86.7
C-H	O=[N+]([O-])c1ccc(C2[CH]C=CCC2)cc1 + hydrogen atom ([H])	84.2
C-H	O=[N+]([O-])c1ccc(C2C[CH]C=CC2)cc1 + hydrogen atom ([H])	84.0
C-N	O=[N+][O-] + [c]1ccc(C2CC=CCC2)cc1	74.4